Reaction enthalpies from bond strengths, calculated (gas phase, 298.15 K, bond dissociation enthalpies in kcal/mol, ±0.5 kcal/mol):

CCC=CCC(C)=O + hydrogen peroxide, OO → CCC(O)=CCC(C)=O + water, O; broken C-H in CCC=CCC(C)=O 108.3, O-O in hydrogen peroxide, OO 50.1; formed C-O in CCC(O)=CCC(C)=O 112.8, H-O in water, O 118.6; ΔH 158.4 - 231.4 = -73.0 kcal/mol